## Computed dissociation curves (isolated molecules, molecules kept rigid in the shapes that they have in contact, zero with the same shapes far apart, machine-learned potential, ±0.1 kcal/mol)

### hydrogen fluoride (F) and 2-pyridone (O=c1cccc[nH]1), H···O

| distance (Å) | interaction energy (kcal/mol) |
| --- | --- |
| 1.15 | -1.9 |
| 1.35 | -14.9 |
| 1.55 | -17.5 |
| 1.75 | -16.2 |
| 1.95 | -13.7 |
| 2.25 | -9.9 |
| 2.55 | -6.8 |
| 3.05 | -3.6 |
| 3.55 | -2.0 |
| 4.55 | -0.7 |
| 5.55 | -0.3 |
| 7.55 | -0.1 |

### Cln1cccc1 and chloromethane (CCl), C···Cl

| distance (Å) | interaction energy (kcal/mol) |
| --- | --- |
| 3.56 | -1.2 |
| 3.76 | -2.6 |
| 3.96 | -2.9 |
| 4.16 | -2.7 |
| 4.36 | -2.4 |
| 4.66 | -1.8 |
| 4.96 | -1.3 |
| 5.46 | -0.8 |
| 5.96 | -0.5 |
| 6.96 | -0.2 |
| 7.96 | -0.1 |
| 9.96 | 0.0 |

### trimethylamine (CN(C)C) and benzonitrile (N#Cc1ccccc1), N···H

| distance (Å) | interaction energy (kcal/mol) |
| --- | --- |
| 1.95 | -3.0 |
| 2.15 | -5.0 |
| 2.35 | -5.4 |
| 2.55 | -5.1 |
| 2.75 | -4.5 |
| 3.05 | -3.5 |
| 3.35 | -2.6 |
| 3.85 | -1.6 |
| 4.35 | -0.9 |
| 5.35 | -0.3 |
| 6.35 | -0.1 |
| 8.35 | 0.0 |

### carbon dioxide (O=C=O) and dimethyl disulfide (CSSC), C···S

| distance (Å) | interaction energy (kcal/mol) |
| --- | --- |
| 2.92 | -1.2 |
| 3.12 | -2.5 |
| 3.32 | -2.8 |
| 3.52 | -2.6 |
| 3.72 | -2.3 |
| 4.02 | -1.7 |
| 4.32 | -1.2 |
| 4.82 | -0.7 |
| 5.32 | -0.4 |
| 6.32 | -0.1 |
| 7.32 | -0.1 |
| 9.32 | 0.0 |

### C=C[C@@H](O)F and chloroform (ClC(Cl)Cl), H···Cl

| distance (Å) | interaction energy (kcal/mol) |
| --- | --- |
| 2.11 | -1.7 |
| 2.31 | -4.7 |
| 2.51 | -5.3 |
| 2.71 | -5.0 |
| 2.91 | -4.3 |
| 3.21 | -3.3 |
| 3.51 | -2.4 |
| 4.01 | -1.4 |
| 4.51 | -0.9 |
| 5.51 | -0.4 |
| 6.51 | -0.2 |
| 8.51 | -0.1 |

### hydrosulfide ([SH-]) and OC=O, S···H

| distance (Å) | interaction energy (kcal/mol) |
| --- | --- |
| 1.59 | -23.9 |
| 1.79 | -32.4 |
| 1.99 | -34.4 |
| 2.19 | -33.3 |
| 2.39 | -30.9 |
| 2.69 | -26.6 |
| 2.99 | -22.5 |
| 3.49 | -17.1 |
| 3.99 | -13.2 |
| 4.99 | -8.4 |
| 5.99 | -5.6 |
| 7.99 | -3.2 |